# Conformers, calculated (gas phase, atoms numbered as in the SMILES, hydrogens last, machine-learned potential, ±0.004 eV)

## C#CC[C@@H]1CC[C@@H](COC)C1

| conformer | shape | relative energy (eV) |
| --- | --- | --- |
| 1 | C2-C3-C4-C5 59°; C6-C7-C8-O9 63°; C7-C8-O9-C10 179° | 0.000 |
| 2 | C2-C3-C4-C5 -63°; C6-C7-C8-O9 63°; C7-C8-O9-C10 179° | 0.005 |
| 3 | C2-C3-C4-C5 61°; C6-C7-C8-O9 -63°; C7-C8-O9-C10 179° | 0.011 |
| 4 | C2-C3-C4-C5 61°; C6-C7-C8-O9 60°; C7-C8-O9-C10 180° | 0.015 |
| 5 | C2-C3-C4-C5 -179°; C6-C7-C8-O9 -61°; C7-C8-O9-C10 180° | 0.017 |

## C#CC[C@@H]1CC[C@H](COC)C1

| conformer | shape | relative energy (eV) |
| --- | --- | --- |
| 1 | C2-C3-C4-C5 -180°; C6-C7-C8-O9 -56°; C7-C8-O9-C10 -179° | 0.000 |
| 2 | C2-C3-C4-C5 -64°; C6-C7-C8-O9 -57°; C7-C8-O9-C10 178° | 0.003 |
| 3 | C2-C3-C4-C5 -63°; C6-C7-C8-O9 -179°; C7-C8-O9-C10 179° | 0.009 |
| 4 | C2-C3-C4-C5 60°; C6-C7-C8-O9 179°; C7-C8-O9-C10 180° | 0.009 |
| 5 | C2-C3-C4-C5 -179°; C6-C7-C8-O9 62°; C7-C8-O9-C10 -179° | 0.017 |